# Calculated conformers (gas phase, atoms numbered as in the SMILES, hydrogens last, machine-learned potential, ±0.4 kJ/mol)

## NCCNC(=O)NCO

conformer: shape | energy above the lowest (kJ/mol)
1: H10-N1-C2-C3 -72°; N1-C2-C3-N4 -57°; C2-C3-N4-C5 -173°; C3-N4-C5-O6 9°; N4-C5-N7-C8 -170°; hydrogen bond O9-H···O6 2.25 Å | 0.00
2: H10-N1-C2-C3 77°; N1-C2-C3-N4 58°; C2-C3-N4-C5 94°; C3-N4-C5-O6 12°; N4-C5-N7-C8 -171°; hydrogen bond O9-H···O6 2.27 Å | 0.59
3: H10-N1-C2-C3 -67°; N1-C2-C3-N4 61°; C2-C3-N4-C5 85°; C3-N4-C5-O6 -7°; N4-C5-N7-C8 170°; hydrogen bond O9-H···O6 2.26 Å | 6.36
4: H10-N1-C2-C3 72°; N1-C2-C3-N4 56°; C2-C3-N4-C5 -176°; C3-N4-C5-O6 160°; N4-C5-N7-C8 -170°; hydrogen bond O9-H···O6 2.25 Å | 8.54
5: H10-N1-C2-C3 -176°; N1-C2-C3-N4 66°; C2-C3-N4-C5 -150°; C3-N4-C5-O6 8°; N4-C5-N7-C8 -172°; hydrogen bond O9-H···O6 2.26 Å | 11.57

## NCNC(=O)NCC=O

1: H10-N1-C2-N3 176°; N1-C2-N3-C4 -78°; C2-N3-C4-O5 -144°; N3-C4-N6-C7 -162°; C4-N6-C7-C8 88°; hydrogen bond N6-H···N1 2.07 Å | 0.00
2: H10-N1-C2-N3 -176°; N1-C2-N3-C4 73°; C2-N3-C4-O5 157°; N3-C4-N6-C7 -173°; C4-N6-C7-C8 77°; hydrogen bond N6-H···N1 2.10 Å | 0.64
3: H10-N1-C2-N3 176°; N1-C2-N3-C4 -73°; C2-N3-C4-O5 -158°; N3-C4-N6-C7 171°; C4-N6-C7-C8 68°; hydrogen bond N6-H···N1 2.12 Å | 0.97
4: H10-N1-C2-N3 77°; N1-C2-N3-C4 -169°; C2-N3-C4-O5 11°; N3-C4-N6-C7 -170°; C4-N6-C7-C8 155° | 3.05
5: H10-N1-C2-N3 -61°; N1-C2-N3-C4 64°; C2-N3-C4-O5 10°; N3-C4-N6-C7 -19°; C4-N6-C7-C8 -159° | 5.23

## NCNC(=O)NCCc1ccccc1

1: H15-N1-C2-N3 -59°; N1-C2-N3-C4 -64°; C2-N3-C4-O5 -10°; N3-C4-N6-C7 167°; C4-N6-C7-C8 -73° | 0.00
2: H15-N1-C2-N3 62°; N1-C2-N3-C4 72°; C2-N3-C4-O5 158°; N3-C4-N6-C7 -168°; C4-N6-C7-C8 69°; hydrogen bond N6-H···N1 2.08 Å | 1.38
3: H15-N1-C2-N3 62°; N1-C2-N3-C4 71°; C2-N3-C4-O5 158°; N3-C4-N6-C7 -167°; C4-N6-C7-C8 69°; hydrogen bond N6-H···N1 2.07 Å | 1.39
4: H15-N1-C2-N3 -67°; N1-C2-N3-C4 -74°; C2-N3-C4-O5 -158°; N3-C4-N6-C7 171°; C4-N6-C7-C8 155°; hydrogen bond N6-H···N1 2.09 Å | 6.49

## O=C(NCBr)NCC1CC1

1: O1-C2-N3-C4 177°; C2-N3-C4-Br5 74°; O1-C2-N6-C7 8°; C2-N6-C7-C8 77°; N6-C7-C8-C9 150° | 0.00
2: O1-C2-N3-C4 14°; C2-N3-C4-Br5 82°; O1-C2-N6-C7 12°; C2-N6-C7-C8 82°; N6-C7-C8-C9 152° | 1.26
3: O1-C2-N3-C4 178°; C2-N3-C4-Br5 73°; O1-C2-N6-C7 6°; C2-N6-C7-C8 177°; N6-C7-C8-C9 149° | 3.97
4: O1-C2-N3-C4 14°; C2-N3-C4-Br5 82°; O1-C2-N6-C7 168°; C2-N6-C7-C8 93°; N6-C7-C8-C9 43° | 5.72
5: O1-C2-N3-C4 14°; C2-N3-C4-Br5 84°; O1-C2-N6-C7 168°; C2-N6-C7-C8 75°; N6-C7-C8-C9 -107° | 7.17

## O=C(NCCO)NCCc1ccccc1

1: O1-C2-N3-C4 1°; C2-N3-C4-C5 69°; N3-C4-C5-O6 -82°; C4-C5-O6-H21 35°; O1-C2-N7-C8 10°; hydrogen bond O6-H···O1 1.86 Å | 0.00
2: O1-C2-N3-C4 -1°; C2-N3-C4-C5 -72°; N3-C4-C5-O6 80°; C4-C5-O6-H21 -31°; O1-C2-N7-C8 27°; hydrogen bond O6-H···O1 1.84 Å | 2.47
3: O1-C2-N3-C4 -15°; C2-N3-C4-C5 76°; N3-C4-C5-O6 -83°; C4-C5-O6-H21 38°; O1-C2-N7-C8 -14°; hydrogen bond O6-H···O1 1.84 Å | 3.96
4: O1-C2-N3-C4 0°; C2-N3-C4-C5 70°; N3-C4-C5-O6 -81°; C4-C5-O6-H21 34°; O1-C2-N7-C8 7°; hydrogen bond O6-H···O1 1.85 Å | 5.31

## O=C(NCCO)NC[N+](=O)[O-]

1: O1-C2-N3-C4 175°; C2-N3-C4-C5 85°; N3-C4-C5-O6 -67°; C4-C5-O6-H17 84°; O1-C2-N7-C8 18°; hydrogen bond O6-H···O11 2.16 Å; hydrogen bond N7-H···O6 2.04 Å | 0.00
2: O1-C2-N3-C4 4°; C2-N3-C4-C5 -72°; N3-C4-C5-O6 82°; C4-C5-O6-H17 -37°; O1-C2-N7-C8 -11°; hydrogen bond O6-H···O1 1.89 Å | 8.93
3: O1-C2-N3-C4 4°; C2-N3-C4-C5 77°; N3-C4-C5-O6 60°; C4-C5-O6-H17 -90°; O1-C2-N7-C8 13° | 12.88
4: O1-C2-N3-C4 159°; C2-N3-C4-C5 87°; N3-C4-C5-O6 -78°; C4-C5-O6-H17 -89°; O1-C2-N7-C8 11°; hydrogen bond N7-H···O6 1.92 Å | 16.84
5: O1-C2-N3-C4 -170°; C2-N3-C4-C5 -172°; N3-C4-C5-O6 -59°; C4-C5-O6-H17 174°; O1-C2-N7-C8 14° | 19.22